**Bond lengths and angles, computed (isolated molecules, atoms numbered as in the SMILES, hydrogens last)**

c1ccc(CC[SiH2]c2ccncc2)cc1:

bond: length (Å)
- C1:C2: 1.389
- C2:C3: 1.393
- C3:C4: 1.393
- C4-C5: 1.507
- C5-C6: 1.538
- C6-Si7: 1.878
- Si7-C8: 1.870
- C8:C9: 1.394
- C9:C10: 1.391
- C10:N11: 1.334
- N11:C12: 1.337
- C12:C13: 1.388
- C4:C14: 1.397
- C14:C15: 1.388
- C15:C1: 1.393
- C13:C8: 1.399
- C1-H16: 1.081
- C2-H17: 1.081
- C3-H18: 1.083
- C5-H19: 1.091
- C5-H20: 1.092
- C6-H21: 1.094
- C6-H22: 1.093
- Si7-H23: 1.479
- Si7-H24: 1.480
- C9-H25: 1.082
- C10-H26: 1.083
- C12-H27: 1.083
- C13-H28: 1.083
- C14-H29: 1.083
- C15-H30: 1.081

angle: value (degrees)
- C2-C1-C15: 119.6
- C1-C2-C3: 120.1
- C2-C3-C4: 120.9
- C3-C4-C5: 120.9
- C3-C4-C14: 118.5
- C5-C4-C14: 120.6
- C4-C5-C6: 113.2
- C5-C6-Si7: 114.8
- C6-Si7-C8: 111.3
- Si7-C8-C9: 122.7
- Si7-C8-C13: 120.9
- C9-C8-C13: 116.4
- C8-C9-C10: 119.7
- C9-C10-N11: 123.8

c1ccc(C[SiH2]Cc2cccs2)cc1:

bond: length (Å)
- C1:C2: 1.391
- C2:C3: 1.390
- C3:C4: 1.397
- C4-C5: 1.503
- C5-Si6: 1.878
- Si6-C7: 1.881
- C7-C8: 1.496
- C8:C9: 1.368
- C9:C10: 1.424
- C10:C11: 1.364
- C11:S12: 1.715
- C4:C13: 1.396
- C13:C14: 1.391
- C14:C1: 1.390
- S12:C8: 1.727
- C1-H15: 1.081
- C2-H16: 1.081
- C3-H17: 1.083
- C5-H18: 1.092
- C5-H19: 1.092
- Si6-H20: 1.480
- Si6-H21: 1.479
- C7-H22: 1.092
- C7-H23: 1.093
- C9-H24: 1.080
- C10-H25: 1.079
- C11-H26: 1.077
- C13-H27: 1.082
- C14-H28: 1.081

angle: value (degrees)
- C2-C1-C14: 119.4
- C1-C2-C3: 120.2
- C2-C3-C4: 120.9
- C3-C4-C5: 120.8
- C3-C4-C13: 118.4
- C5-C4-C13: 120.8
- C4-C5-Si6: 111.4
- C5-Si6-C7: 110.4
- Si6-C7-C8: 113.3
- C7-C8-C9: 128.1
- C7-C8-S12: 121.6
- C9-C8-S12: 110.3
- C8-C9-C10: 113.3
- C9-C10-C11: 112.4

c1ccc(C[SiH2]c2ccncc2)cc1:

bond: length (Å)
- C1:C2: 1.391
- C2:C3: 1.390
- C3:C4: 1.397
- C4-C5: 1.502
- C5-Si6: 1.881
- Si6-C7: 1.867
- C7:C8: 1.397
- C8:C9: 1.391
- C9:N10: 1.335
- N10:C11: 1.336
- C11:C12: 1.389
- C4:C13: 1.395
- C13:C14: 1.390
- C14:C1: 1.390
- C12:C7: 1.398
- C1-H15: 1.081
- C2-H16: 1.081
- C3-H17: 1.083
- C5-H18: 1.092
- C5-H19: 1.091
- Si6-H20: 1.479
- Si6-H21: 1.477
- C8-H22: 1.082
- C9-H23: 1.083
- C11-H24: 1.083
- C12-H25: 1.083
- C13-H26: 1.082
- C14-H27: 1.081

angle: value (degrees)
- C2-C1-C14: 119.5
- C1-C2-C3: 120.2
- C2-C3-C4: 120.8
- C3-C4-C5: 120.7
- C3-C4-C13: 118.4
- C5-C4-C13: 120.8
- C4-C5-Si6: 110.4
- C5-Si6-C7: 110.1
- Si6-C7-C8: 121.6
- Si6-C7-C12: 121.8
- C8-C7-C12: 116.5
- C7-C8-C9: 119.7
- C8-C9-N10: 123.7
- C9-N10-C11: 116.8

c1ccc(OC[SiH2]c2ccncc2)cc1:

bond: length (Å)
- C1:C2: 1.394
- C2:C3: 1.385
- C3:C4: 1.395
- C4-O5: 1.366
- O5-C6: 1.425
- C6-Si7: 1.883
- Si7-C8: 1.866
- C8:C9: 1.396
- C9:C10: 1.391
- C10:N11: 1.334
- N11:C12: 1.336
- C12:C13: 1.389
- C4:C14: 1.390
- C14:C15: 1.395
- C15:C1: 1.386
- C13:C8: 1.399
- C1-H16: 1.080
- C2-H17: 1.081
- C3-H18: 1.081
- C6-H19: 1.095
- C6-H20: 1.095
- Si7-H21: 1.475
- Si7-H22: 1.478
- C9-H23: 1.082
- C10-H24: 1.083
- C12-H25: 1.083
- C13-H26: 1.082
- C14-H27: 1.079
- C15-H28: 1.081

angle: value (degrees)
- C2-C1-C15: 119.3
- C1-C2-C3: 120.5
- C2-C3-C4: 119.9
- C3-C4-O5: 115.5
- C3-C4-C14: 120.3
- O5-C4-C14: 124.2
- C4-O5-C6: 117.5
- O5-C6-Si7: 106.7
- C6-Si7-C8: 110.6
- Si7-C8-C9: 121.2
- Si7-C8-C13: 122.2
- C9-C8-C13: 116.6
- C8-C9-C10: 119.6
- C9-C10-N11: 123.7